# Conformers, computed (isolated molecules, atoms numbered as in the SMILES, hydrogens last, machine-learned potential, ±0.1 kcal/mol)

## CSc1c(Cl)ccnc1[C@](C)(O)c1cnc[nH]1

conformer,shape,ΔE (kcal/mol)
1,C1-S2-C3-C4 79°; N8-C9-C10-C11 111°; C9-C10-O12-H26 14°; C9-C10-C13-C14 -110°; hydrogen bond O12-H···N8 1.84 Å,0.00
2,C1-S2-C3-C4 -79°; N8-C9-C10-C11 -11°; C9-C10-O12-H26 -58°; C9-C10-C13-C14 -38°,0.54
3,C1-S2-C3-C4 71°; N8-C9-C10-C11 -8°; C9-C10-O12-H26 -63°; C9-C10-C13-C14 -24°,1.45
4,C1-S2-C3-C4 -72°; N8-C9-C10-C11 119°; C9-C10-O12-H26 4°; C9-C10-C13-C14 -95°; hydrogen bond O12-H···N8 1.81 Å,1.70
5,C1-S2-C3-C4 -80°; N8-C9-C10-C11 -18°; C9-C10-O12-H26 -63°; C9-C10-C13-C14 129°,1.74

## O=CCC=O

conformer,shape,ΔE (kcal/mol)
1,O1-C2-C3-C4 -1°; C2-C3-C4-O5 128°,0.00
2,O1-C2-C3-C4 -102°; C2-C3-C4-O5 -103°,0.31
3,O1-C2-C3-C4 133°; C2-C3-C4-O5 -132°,0.99

9
O=CCC=O conformer 1, 0.00 kcal/mol
O 0.074 1.945 -0.049
C -0.086 1.008 -0.792
C -0.081 -0.428 -0.338
C 0.161 -0.570 1.143
O -0.555 -1.215 1.866
H -0.251 1.166 -1.871
H -1.024 -0.905 -0.610
H 0.712 -0.948 -0.885
H 1.049 -0.053 1.536

9
O=CCC=O conformer 2, 0.31 kcal/mol
O -0.700 1.325 -1.591
C -0.860 0.413 -0.820
C -0.141 0.306 0.507
C 0.987 -0.692 0.357
O 0.936 -1.822 0.773
H -1.531 -0.427 -1.064
H -0.823 -0.058 1.274
H 0.262 1.285 0.758
H 1.869 -0.330 -0.195

9
O=CCC=O conformer 3, 0.99 kcal/mol
O -2.073 -0.932 -0.412
C -1.226 -0.078 -0.364
C -0.024 -0.143 0.543
C 1.255 0.185 -0.185
O 2.254 -0.484 -0.115
H -1.302 0.826 -0.996
H -0.163 0.637 1.301
H 0.045 -1.113 1.028
H 1.235 1.102 -0.801

## C[C@H](CS)c1ccnc(O)c1

conformer,shape,ΔE (kcal/mol)
1,C1-C2-C3-S4 173°; C2-C3-S4-H18 62°; C1-C2-C5-C6 61°; N8-C9-O10-H21 0°,0.00
2,C1-C2-C3-S4 173°; C2-C3-S4-H18 63°; C1-C2-C5-C6 -120°; N8-C9-O10-H21 0°,0.11
3,C1-C2-C3-S4 -63°; C2-C3-S4-H18 -67°; C1-C2-C5-C6 25°; N8-C9-O10-H21 0°,0.63
4,C1-C2-C3-S4 63°; C2-C3-S4-H18 68°; C1-C2-C5-C6 59°; N8-C9-O10-H21 0°,0.82
5,C1-C2-C3-S4 66°; C2-C3-S4-H18 -73°; C1-C2-C5-C6 58°; N8-C9-O10-H21 0°,0.86

## CN(C)C(O)(O)CB(O)O

conformer,shape,ΔE (kcal/mol)
1,C1-N2-C4-O5 -179°; N2-C4-O5-H17 58°; N2-C4-O6-H18 85°; N2-C4-C7-B8 -53°; C4-C7-B8-O9 18°; hydrogen bond O9-H···N2 1.88 Å,0.00
2,C1-N2-C4-O5 180°; N2-C4-O5-H17 -66°; N2-C4-O6-H18 -162°; N2-C4-C7-B8 54°; C4-C7-B8-O9 -19°; hydrogen bond O9-H···N2 1.89 Å,2.46
3,C1-N2-C4-O5 62°; N2-C4-O5-H17 -169°; N2-C4-O6-H18 -83°; N2-C4-C7-B8 -170°; C4-C7-B8-O9 -57°; hydrogen bond O5-H···O9 2.00 Å,3.13
4,C1-N2-C4-O5 74°; N2-C4-O5-H17 -175°; N2-C4-O6-H18 45°; N2-C4-C7-B8 -166°; C4-C7-B8-O9 -56°; hydrogen bond O5-H···O9 2.04 Å,5.99

## C[Si](C)(C/C=N/c1cnon1)c1ccc2nnsc2c1

conformer,shape,ΔE (kcal/mol)
1,C1-Si2-C4-C5 169°; Si2-C4-C5-N6 94°; C5-N6-C7-C8 -140°; C1-Si2-C12-C13 -13°,0.00
2,C1-Si2-C4-C5 177°; Si2-C4-C5-N6 -100°; C5-N6-C7-C8 142°; C1-Si2-C12-C13 -14°,0.24
3,C1-Si2-C4-C5 64°; Si2-C4-C5-N6 -96°; C5-N6-C7-C8 141°; C1-Si2-C12-C13 -46°,0.26

## C[Si](C)(C/C=N\c1cnon1)c1ccc2nnsc2c1

conformer,shape,ΔE (kcal/mol)
1,C1-Si2-C4-C5 -61°; Si2-C4-C5-N6 -87°; C5-N6-C7-C8 149°; C1-Si2-C12-C13 -159°,0.00
2,C1-Si2-C4-C5 -82°; Si2-C4-C5-N6 -100°; C5-N6-C7-C8 -152°; C1-Si2-C12-C13 -179°,0.76
3,C1-Si2-C4-C5 35°; Si2-C4-C5-N6 -100°; C5-N6-C7-C8 -148°; C1-Si2-C12-C13 -125°,0.86
4,C1-Si2-C4-C5 59°; Si2-C4-C5-N6 -104°; C5-N6-C7-C8 -150°; C1-Si2-C12-C13 -38°,1.29
5,C1-Si2-C4-C5 -63°; Si2-C4-C5-N6 -105°; C5-N6-C7-C8 -148°; C1-Si2-C12-C13 -52°,1.67